# Conformers (calculated, isolated molecules, atoms numbered as in the SMILES, hydrogens last, ±0.004 eV)

## C=C(CO)CO/C=C\c1ccc(N)cc1

conformer: shape | relative energy (eV)
1: C1-C2-C3-O4 -138°; C2-C3-O4-H20 -81°; C1-C2-C5-O6 -139°; C2-C5-O6-C7 68°; C5-O6-C7-C8 -160° | 0.000
2: C1-C2-C3-O4 -106°; C2-C3-O4-H20 -55°; C1-C2-C5-O6 128°; C2-C5-O6-C7 171°; C5-O6-C7-C8 -179° | 0.029
3: C1-C2-C3-O4 -105°; C2-C3-O4-H20 -57°; C1-C2-C5-O6 129°; C2-C5-O6-C7 170°; C5-O6-C7-C8 178° | 0.034
4: C1-C2-C3-O4 -5°; C2-C3-O4-H20 166°; C1-C2-C5-O6 -134°; C2-C5-O6-C7 67°; C5-O6-C7-C8 -150° | 0.041

## C=C(CO)CO/C=C/c1ccccc1

1: C1-C2-C3-O4 -133°; C2-C3-O4-H19 -73°; C1-C2-C5-O6 -146°; C2-C5-O6-C7 76°; C5-O6-C7-C8 -3° | 0.000
2: C1-C2-C3-O4 -135°; C2-C3-O4-H19 -75°; C1-C2-C5-O6 -138°; C2-C5-O6-C7 -179°; C5-O6-C7-C8 0° | 0.015
3: C1-C2-C3-O4 -117°; C2-C3-O4-H19 62°; C1-C2-C5-O6 -120°; C2-C5-O6-C7 -179°; C5-O6-C7-C8 0° | 0.018
4: C1-C2-C3-O4 8°; C2-C3-O4-H19 67°; C1-C2-C5-O6 -118°; C2-C5-O6-C7 -180°; C5-O6-C7-C8 1° | 0.025
5: C1-C2-C3-O4 -119°; C2-C3-O4-H19 62°; C1-C2-C5-O6 -5°; C2-C5-O6-C7 -81°; C5-O6-C7-C8 5° | 0.046

## C=C(CO)CO/C=C\c1ccccc1

1: C1-C2-C3-O4 -136°; C2-C3-O4-H19 -86°; C1-C2-C5-O6 -138°; C2-C5-O6-C7 68°; C5-O6-C7-C8 -149° | 0.000
2: C1-C2-C3-O4 -137°; C2-C3-O4-H19 -80°; C1-C2-C5-O6 -138°; C2-C5-O6-C7 -176°; C5-O6-C7-C8 159° | 0.037
3: C1-C2-C3-O4 -118°; C2-C3-O4-H19 61°; C1-C2-C5-O6 -2°; C2-C5-O6-C7 169°; C5-O6-C7-C8 173° | 0.055
4: C1-C2-C3-O4 -8°; C2-C3-O4-H19 -63°; C1-C2-C5-O6 -126°; C2-C5-O6-C7 -179°; C5-O6-C7-C8 173° | 0.073

## C=C(CO)CO/C=C/c1cccs1

1: C1-C2-C3-O4 106°; C2-C3-O4-H18 49°; C1-C2-C5-O6 -129°; C2-C5-O6-C7 -178°; C5-O6-C7-C8 0° | 0.000
2: C1-C2-C3-O4 -117°; C2-C3-O4-H18 62°; C1-C2-C5-O6 -118°; C2-C5-O6-C7 -179°; C5-O6-C7-C8 0° | 0.010
3: C1-C2-C3-O4 -116°; C2-C3-O4-H18 62°; C1-C2-C5-O6 -110°; C2-C5-O6-C7 -99°; C5-O6-C7-C8 9° | 0.041
4: C1-C2-C3-O4 -130°; C2-C3-O4-H18 -174°; C1-C2-C5-O6 -5°; C2-C5-O6-C7 180°; C5-O6-C7-C8 -1° | 0.042
5: C1-C2-C3-O4 -105°; C2-C3-O4-H18 -50°; C1-C2-C5-O6 129°; C2-C5-O6-C7 178°; C5-O6-C7-C8 1° | 0.044

## C=C(CO)CO/C=C\c1cccs1

1: C1-C2-C3-O4 -133°; C2-C3-O4-H18 -94°; C1-C2-C5-O6 -135°; C2-C5-O6-C7 67°; C5-O6-C7-C8 -154° | 0.000
2: C1-C2-C3-O4 -5°; C2-C3-O4-H18 169°; C1-C2-C5-O6 -131°; C2-C5-O6-C7 68°; C5-O6-C7-C8 -158° | 0.115
3: C1-C2-C3-O4 -120°; C2-C3-O4-H18 63°; C1-C2-C5-O6 -4°; C2-C5-O6-C7 167°; C5-O6-C7-C8 167° | 0.133
4: C1-C2-C3-O4 -117°; C2-C3-O4-H18 61°; C1-C2-C5-O6 8°; C2-C5-O6-C7 -172°; C5-O6-C7-C8 -167° | 0.135
5: C1-C2-C3-O4 4°; C2-C3-O4-H18 69°; C1-C2-C5-O6 -122°; C2-C5-O6-C7 -178°; C5-O6-C7-C8 173° | 0.148

## C=C(COC)CO/C=C/Br

1: C1-C2-C3-O4 -125°; C2-C3-O4-C5 -173°; C1-C2-C6-O7 -123°; C2-C6-O7-C8 -177°; C6-O7-C8-C9 -1° | 0.000
2: C1-C2-C3-O4 -2°; C2-C3-O4-C5 178°; C1-C2-C6-O7 -123°; C2-C6-O7-C8 -179°; C6-O7-C8-C9 0° | 0.017
3: C1-C2-C3-O4 -117°; C2-C3-O4-C5 -174°; C1-C2-C6-O7 -113°; C2-C6-O7-C8 -98°; C6-O7-C8-C9 7° | 0.020
4: C1-C2-C3-O4 3°; C2-C3-O4-C5 -178°; C1-C2-C6-O7 141°; C2-C6-O7-C8 -73°; C6-O7-C8-C9 2° | 0.022
5: C1-C2-C3-O4 -128°; C2-C3-O4-C5 70°; C1-C2-C6-O7 -7°; C2-C6-O7-C8 -80°; C6-O7-C8-C9 6° | 0.029